# Calculated enthalpies of isomers of C17H27BNO3P (gas phase, 298.15 K, machine-learned potential, ±0.3 kcal/mol)

| isomer | enthalpy above the lowest of these (kcal/mol) |
| --- | --- |
| C[C@@H](N)c1c(CO)c2c(c(B(O)O)c1P(C)C)[C@H]1CCCC[C@H]21 | 12.6 |
| C[C@@H](N)c1c(CO)c2c(c(B(O)O)c1P(C)C)[C@H]1CCCC[C@@H]21 | 0.6 |
| C[C@@H](N)c1c(CO)c2c(c(B(O)O)c1P(C)C)[C@@H]1CCCC[C@@H]21 | 19.2 |
| C[C@@H](N)c1c(CO)c2c(c(B(O)O)c1P(C)C)[C@@H]1CCCC[C@H]21 | 0.0 |